Calculated conformers (gas phase, atoms numbered as in the SMILES, hydrogens last, machine-learned potential, ±0.1 kcal/mol)

**CC[C@@]1(C(=O)c2ccccc2O)CN[C@@H](C#CC2CCCCC2)C1**

conformer  shape                                                                                                                               energy above the lowest (kcal/mol)
1          C1-C2-C3-C4 70°; C2-C3-C4-O5 2°; C3-C4-C6-C7 -10°; C10-C11-O12-H34 -175°; C17 on C18 equatorial; hydrogen bond O12-H···O5 1.66 Å    0.00
2          C1-C2-C3-C4 169°; C2-C3-C4-O5 105°; C3-C4-C6-C7 3°; C10-C11-O12-H34 178°; C17 on C18 equatorial; hydrogen bond O12-H···O5 1.66 Å    0.34
3          C1-C2-C3-C4 -172°; C2-C3-C4-O5 103°; C3-C4-C6-C7 2°; C10-C11-O12-H34 178°; C17 on C18 axial; hydrogen bond O12-H···O5 1.65 Å        0.89
4          C1-C2-C3-C4 -53°; C2-C3-C4-O5 118°; C3-C4-C6-C7 -5°; C10-C11-O12-H34 -179°; C17 on C18 equatorial; hydrogen bond O12-H···O5 1.65 Å  1.21
5          C1-C2-C3-C4 -55°; C2-C3-C4-O5 118°; C3-C4-C6-C7 -4°; C10-C11-O12-H34 -179°; C17 on C18 equatorial; hydrogen bond O12-H···O5 1.65 Å  1.25

**COC(=O)c1ccccc1C(C)(C)C**

conformer  shape                                                    energy above the lowest (kcal/mol)
1          C1-O2-C3-O4 0°; O2-C3-C5-C6 60°; C9-C10-C11-C12 -15°     0.00
2          C1-O2-C3-O4 -4°; O2-C3-C5-C6 117°; C9-C10-C11-C12 22°    0.78
3          C1-O2-C3-O4 -176°; O2-C3-C5-C6 73°; C9-C10-C11-C12 -14°  5.90

**C[S@@](=O)[C@H](Cl)CCN**

conformer  shape                                                                                                     energy above the lowest (kcal/mol)
1          C1-S2-C4-Cl5 76°; S2-C4-C6-C7 -56°; C4-C6-C7-N8 -48°; C6-C7-N8-H17 -155°; hydrogen bond N8-H···O3 2.22 Å  0.00
2          C1-S2-C4-Cl5 -53°; S2-C4-C6-C7 -66°; C4-C6-C7-N8 -59°; C6-C7-N8-H17 -71°                                  0.63
3          C1-S2-C4-Cl5 70°; S2-C4-C6-C7 -162°; C4-C6-C7-N8 180°; C6-C7-N8-H17 175°                                  0.73
4          C1-S2-C4-Cl5 70°; S2-C4-C6-C7 -163°; C4-C6-C7-N8 63°; C6-C7-N8-H17 51°                                    0.90
5          C1-S2-C4-Cl5 -63°; S2-C4-C6-C7 65°; C4-C6-C7-N8 -78°; C6-C7-N8-H17 -159°; hydrogen bond N8-H···O3 2.07 Å  1.45

**C=CCCNC(C)=O**

conformer  shape                                                                     energy above the lowest (kcal/mol)
1          C1-C2-C3-C4 -112°; C2-C3-C4-N5 64°; C3-C4-N5-C6 79°; C4-N5-C6-C7 -171°    0.00
2          C1-C2-C3-C4 114°; C2-C3-C4-N5 -60°; C3-C4-N5-C6 -162°; C4-N5-C6-C7 -174°  0.18
3          C1-C2-C3-C4 121°; C2-C3-C4-N5 -58°; C3-C4-N5-C6 95°; C4-N5-C6-C7 -173°    0.52
4          C1-C2-C3-C4 -117°; C2-C3-C4-N5 -176°; C3-C4-N5-C6 79°; C4-N5-C6-C7 -176°  0.62
5          C1-C2-C3-C4 115°; C2-C3-C4-N5 61°; C3-C4-N5-C6 80°; C4-N5-C6-C7 -177°     0.75

**CC(=O)N[C@@]1(C(N)=O)CSC[C@@H]1C(C)(C)CP(C)C**

conformer  shape                                                                                                                            energy above the lowest (kcal/mol)
1          C1-C2-N4-C5 -174°; C2-N4-C5-C6 179°; N4-C5-C6-N7 162°; C5-C6-N7-H24 -177°; C11-C12-C13-C14 177°; hydrogen bond N4-H···O8 2.02 Å  0.00
2          C1-C2-N4-C5 169°; C2-N4-C5-C6 75°; N4-C5-C6-N7 -41°; C5-C6-N7-H24 -176°; C11-C12-C13-C14 55°; hydrogen bond N7-H···O3 1.83 Å     3.20
3          C1-C2-N4-C5 164°; C2-N4-C5-C6 -57°; N4-C5-C6-N7 159°; C5-C6-N7-H24 -8°; C11-C12-C13-C14 -60°                                     3.47
4          C1-C2-N4-C5 165°; C2-N4-C5-C6 -56°; N4-C5-C6-N7 157°; C5-C6-N7-H24 -7°; C11-C12-C13-C14 63°                                      3.98
5          C1-C2-N4-C5 162°; C2-N4-C5-C6 -56°; N4-C5-C6-N7 158°; C5-C6-N7-H24 -8°; C11-C12-C13-C14 62°                                      4.05

**CC(=O)N[C@@]1(C(N)=O)CSC[C@H]1C(C)(C)CP(C)C**

conformer  shape                                                                                                                             energy above the lowest (kcal/mol)
1          C1-C2-N4-C5 173°; C2-N4-C5-C6 -166°; N4-C5-C6-N7 175°; C5-C6-N7-H24 -173°; C11-C12-C13-C14 -176°; hydrogen bond N4-H···O8 2.01 Å  0.00
2          C1-C2-N4-C5 175°; C2-N4-C5-C6 -167°; N4-C5-C6-N7 176°; C5-C6-N7-H24 -172°; C11-C12-C13-C14 -59°; hydrogen bond N4-H···O8 2.02 Å   0.17
3          C1-C2-N4-C5 173°; C2-N4-C5-C6 -166°; N4-C5-C6-N7 176°; C5-C6-N7-H24 -171°; C11-C12-C13-C14 -178°; hydrogen bond N4-H···O8 2.00 Å  0.46
4          C1-C2-N4-C5 -164°; C2-N4-C5-C6 -71°; N4-C5-C6-N7 16°; C5-C6-N7-H24 28°; C11-C12-C13-C14 -175°; hydrogen bond N7-H···O3 1.92 Å     1.06
5          C1-C2-N4-C5 -163°; C2-N4-C5-C6 -71°; N4-C5-C6-N7 19°; C5-C6-N7-H24 25°; C11-C12-C13-C14 177°; hydrogen bond N7-H···O3 1.90 Å      1.61